Conformers of CCN1C[C@@H](NC(C)=O)CC1=O, computed (isolated molecules, atoms numbered as in the SMILES, hydrogens last, ±0.1 kcal/mol)

conformer: shape | energy above the lowest (kcal/mol)
- 1: C1-C2-N3-C4 75°; C4-C5-N6-C7 -73°; C5-N6-C7-C8 179° | 0.00
- 2: C1-C2-N3-C4 -79°; C4-C5-N6-C7 -73°; C5-N6-C7-C8 179° | 0.02
- 3: C1-C2-N3-C4 77°; C4-C5-N6-C7 -67°; C5-N6-C7-C8 -178° | 0.90
- 4: C1-C2-N3-C4 73°; C4-C5-N6-C7 -163°; C5-N6-C7-C8 -172° | 1.07
- 5: C1-C2-N3-C4 -78°; C4-C5-N6-C7 -166°; C5-N6-C7-C8 -174° | 1.18